# Calculated proton affinities (gas phase, 298.15 K, ±2 kJ/mol)

## CC(=O)Oc1cc(N)nc(C=O)n1

| ion formed | atom | proton affinity (kJ/mol) |
| --- | --- | --- |
| CC(=O)Oc1cc(N)nc(C=O)[nH+]1 | N | 951.4 |
| CC(=O)Oc1cc(N)[nH+]c(C=O)n1 | N | 929.3 |
| CC(=O)Oc1cc(N)nc(C=[OH+])n1 | O | 851.9 |
| CC(=O)Oc1cc([NH3+])nc(C=O)n1 | N | 821.5 |

## CNC(=O)C(N)Oc1ccccc1

| ion formed | atom | proton affinity (kJ/mol) |
| --- | --- | --- |
| CNC(=O)C([NH3+])Oc1ccccc1 | N | 925.7 |
| CNC(=[OH+])C(N)Oc1ccccc1 | O | 922.8 |
| CNC(=O)C(N)[OH+]c1ccccc1 | O | 880.8 |

## OCC(Br)CO

| ion formed | atom | proton affinity (kJ/mol) |
| --- | --- | --- |
| OCC(Br)C[OH2+] | O | 827.9 |

## Cc1cc(CO)n[nH]1

| ion formed | atom | proton affinity (kJ/mol) |
| --- | --- | --- |
| Cc1cc(CO)[nH+][nH]1 | N | 938.4 |

## CCCC#CCS

| ion formed | atom | proton affinity (kJ/mol) |
| --- | --- | --- |
| CCCC#CC[SH2+] | S | 795.7 |

## O=C(CC1CCCC1)c1ncc(B(O)O)o1

| ion formed | atom | proton affinity (kJ/mol) |
| --- | --- | --- |
| O=C(CC1CCCC1)c1[nH+]cc(B(O)O)o1 | N | 883.9 |
| OB(O)c1cnc(C(=[OH+])CC2CCCC2)o1 | O | 846.3 |
| O=C(CC1CCCC1)c1ncc(B(O)[OH2+])o1 | O | 747.2 |